## Calculated reaction enthalpies from bond strengths (isolated molecules, 298.15 K, bond dissociation enthalpies in kJ/mol, from a machine-learned potential, ±1.9 kJ/mol)

CCC=CC=CN + hydrogen chloride (Cl) → chloromethane (CCl) + CC=CC=CN: ΔH 29 kJ/mol
  broken: C-C in CCC=CC=CN 284, Cl-H in hydrogen chloride (Cl) 431
  formed: C-Cl in chloromethane (CCl) 350, C-H in CC=CC=CN 336